Electron affinities of radicals (calculated, gas phase, 298.15 K, ±0.5 kcal/mol)

radical: anion, electron affinity (kcal/mol)
COC(CN)CC[O]: COC(CN)CC[O-], 52.6
COC(C[O])CCCN: COC(C[O-])CCCN, 47.5